# Computed geometry (isolated molecules, Å, at the energy minimum)

## CC(C)(C)CC(=O)OC(=O)CCl, C8H13ClO3

25
CC(C)(C)CC(=O)OC(=O)CCl C8H13ClO3
C -0.685 -1.215 -1.446
C 0.053 -1.513 -0.143
C 1.542 -1.703 -0.421
C -0.512 -2.785 0.483
C -0.166 -0.372 0.875
C 0.244 0.969 0.351
O 1.362 1.390 0.256
O -0.846 1.682 -0.098
C -0.703 3.023 -0.383
O -1.207 3.475 -1.363
C 0.030 3.880 0.625
Cl -0.311 3.413 2.303
H -0.288 -0.328 -1.941
H -0.579 -2.055 -2.133
H -1.749 -1.051 -1.268
H 1.684 -2.533 -1.114
H 1.987 -0.811 -0.860
H 2.083 -1.931 0.498
H -0.018 -3.007 1.430
H -0.359 -3.634 -0.184
H -1.582 -2.688 0.669
H 0.437 -0.566 1.762
H -1.217 -0.333 1.159
H 1.099 3.790 0.464
H -0.298 4.902 0.479

Rotational constants (GHz): 1.455, 0.440, 0.395

## CC(C)(C)CC(=O)OC(=O)CO, C8H14O4

26
CC(C)(C)CC(=O)OC(=O)CO C8H14O4
C 1.413 -1.338 -0.727
C -0.024 -0.980 -1.094
C -0.074 0.426 -1.687
C -0.545 -1.983 -2.121
C -0.945 -1.091 0.143
C -0.584 -0.150 1.251
O 0.196 -0.373 2.143
O -1.272 1.019 1.153
C -1.000 2.051 2.056
O -1.913 2.588 2.597
C 0.439 2.506 2.223
O 1.368 1.989 1.313
H 2.038 -1.318 -1.620
H 1.472 -2.336 -0.291
H 1.835 -0.633 -0.011
H 0.514 0.457 -2.605
H 0.336 1.168 -1.002
H -1.098 0.712 -1.931
H -0.530 -2.998 -1.720
H 0.077 -1.963 -3.016
H -1.568 -1.746 -2.414
H -0.875 -2.100 0.547
H -1.972 -0.894 -0.160
H 0.705 2.296 3.260
H 0.415 3.587 2.098
H 1.592 1.104 1.613

Rotational constants (GHz): 1.698, 0.567, 0.533